**Tautomeric equilibria (calculated, isolated molecules, 298.15 K, from a machine-learned potential, ±0.5 kcal/mol)**

tautomer A                tautomer B                ΔH (A to B) (kcal/mol)  ΔG (A to B) (kcal/mol)  B at equilibrium (%)
CN(C)C(N)=C(O)NCc1ccccc1  CN(C)C(N)C(=O)NCc1ccccc1  -26.1                   -25.6                   >99
CN(C)C(=N)C(O)NCc1ccccc1  CN(C)C(N)C(=O)NCc1ccccc1  -15.6                   -14.9                   >99
CN(C)C(N)C(O)=NCc1ccccc1  CN(C)C(N)C(=O)NCc1ccccc1  -13.2                   -13.3                   >99
CN(C)CNC(O)=C(N)C(=O)O    CN(C)CNC(=O)C(N)C(=O)O    -10.5                   -10.3                   >99
CN(C)CN=C(O)C(=N)C(O)O    CN(C)CNC(=O)C(N)C(=O)O    -33.7                   -33.2                   >99
CN(C)CN=C(O)C(N)=C(O)O    CN(C)CNC(=O)C(N)C(=O)O    -24.2                   -24.1                   >99
CN(C)CNC(=O)C(N)=C(O)O    CN(C)CNC(=O)C(N)C(=O)O    -11.4                   -11.2                   >99
CN(C)CN=C(O)C(N)=CO       CN(C)CNC(=O)C(N)C=O       -12.5                   -12.6                   >99
CN(C)CNC(=O)C(N)=CO       CN(C)CNC(=O)C(N)C=O       0.5                     0.1                     44
CN(C)CNC(O)C(=N)C=O       CN(C)CNC(=O)C(N)C=O       -22.6                   -23.5                   >99
CN(C)CNC(O)=C(N)C=O       CN(C)CNC(=O)C(N)C=O       -10.5                   -11.2                   >99
CN(C)CN=C(O)C(N)CO        CN(C)CNC(=O)C(N)CO        -12.7                   -13.0                   >99
CN(C)CNC(O)C(N)=CO        CN(C)CNC(=O)C(N)CO        -23.5                   -23.7                   >99
CN(C)CNC(O)C(=N)CO        CN(C)CNC(=O)C(N)CO        -20.2                   -21.1                   >99
CN(C)CNC(O)C(N)C=O        CN(C)CNC(=O)C(N)CO        -17.6                   -17.7                   >99
CN(C)CN=C(O)C(N)F         CN(C)CNC(=O)C(N)F         -9.3                    -10.0                   >99
CN(C)CNC(O)=C(N)F         CN(C)CNC(=O)C(N)F         -27.3                   -27.5                   >99
CN(C)CNC(O)C(=N)F         CN(C)CNC(=O)C(N)F         -17.6                   -18.5                   >99
CN(C)CN=C(O)C(N)N(C)C     CN(C)CNC(=O)C(N)N(C)C     -14.6                   -14.8                   >99
CN(C)CNC(O)C(=N)N(C)C     CN(C)CNC(=O)C(N)N(C)C     -16.5                   -16.6                   >99
CN(C)CNC(O)=C(N)N(C)C     CN(C)CNC(=O)C(N)N(C)C     -23.9                   -23.6                   >99
CN(C)CNC(O)C(N)=O         CN(C)CNC(=O)C(N)O         -2.3                    -2.7                    >99
CN(C)CN=C(O)C(N)O         CN(C)CNC(=O)C(N)O         -13.0                   -13.4                   >99
CN(C)CNC(O)=C(N)O         CN(C)CNC(=O)C(N)O         -24.7                   -25.2                   >99
CN(C)CNC(O)C(=N)O         CN(C)CNC(=O)C(N)O         -15.0                   -15.0                   >99
CN(C)CN=C(O)C(N)S         CN(C)CNC(=O)C(N)S         -11.8                   -12.0                   >99
CN(C)CNC(O)=C(N)S         CN(C)CNC(=O)C(N)S         -19.1                   -19.6                   >99
CN(C)CNC(O)C(N)=S         CN(C)CNC(=O)C(N)S         -5.9                    -7.0                    >99
CN(C)CNC(O)C(=N)S         CN(C)CNC(=O)C(N)S         -16.6                   -17.7                   >99
CN(C)CN=C(O)C(N)c1cccs1   CN(C)CNC(=O)C(N)c1cccs1   -11.9                   -11.9                   >99
CN(C)CNC(O)=C(N)c1cccs1   CN(C)CNC(=O)C(N)c1cccs1   -18.2                   -18.1                   >99
CN(C)CNC(O)C(=N)c1cccs1   CN(C)CNC(=O)C(N)c1cccs1   -19.0                   -18.7                   >99
CNC(O)C(=N)B(O)O          CNC(=O)C(N)B(O)O          -29.4                   -29.8                   >99
CNC(O)=C(N)B(O)O          CNC(=O)C(N)B(O)O          -19.2                   -19.3                   >99
CN=C(O)C(N)B(O)O          CNC(=O)C(N)B(O)O          -13.0                   -13.2                   >99
CN=C(O)C(=N)C(O)O         CNC(=O)C(N)C(=O)O         -33.1                   -33.0                   >99
CNC(O)=C(N)C(=O)O         CNC(=O)C(N)C(=O)O         -9.9                    -9.9                    >99
CNC(=O)C(N)=C(O)O         CNC(=O)C(N)C(=O)O         -11.5                   -11.4                   >99
CN=C(O)C(N)C(=O)O         CNC(=O)C(N)C(=O)O         -13.9                   -14.2                   >99
CNC(O)C(=N)C(C)C          CNC(=O)C(N)C(C)C          -21.4                   -22.1                   >99
CN=C(O)C(N)C(C)C          CNC(=O)C(N)C(C)C          -13.3                   -13.8                   >99
CNC(O)=C(N)C(C)C          CNC(=O)C(N)C(C)C          -25.5                   -25.9                   >99